Reaction enthalpies from bond strengths (computed, isolated molecules, 298.15 K, bond dissociation enthalpies in kcal/mol, machine-learned potential, ±0.5 kcal/mol)

C=CCOC(=O)CC(F)F + hydrogen ([H][H]) -> allyl alcohol (C=CCO) + O=CCC(F)F; broken O-C in C=CCOC(=O)CC(F)F 101.5, H-H in hydrogen ([H][H]) 104.1; formed O-H in allyl alcohol (C=CCO) 105.6, C-H in O=CCC(F)F 90.0; ΔH 205.6 - 195.6 = 10.0 kcal/mol